**Bond strengths, calculated (gas phase, 298.15 K, ±2 kJ/mol)**

Oc1nc(-c2ccccc2)c[nH]1:

{"bond": "C-C", "radicals_formed": "Oc1n[c]c[nH]1 + phenyl radical, [c]1ccccc1", "bond_dissociation_enthalpy_kj_per_mol": 524.9}
{"bond": "C-H", "radicals_formed": "Oc1nc(-c2ccccc2)[c][nH]1 + hydrogen atom, [H]", "bond_dissociation_enthalpy_kj_per_mol": 503.6}
{"bond": "C-O", "radicals_formed": "hydroxyl radical, [OH] + [c]1nc(-c2ccccc2)c[nH]1", "bond_dissociation_enthalpy_kj_per_mol": 499.6}
{"bond": "C-H", "radicals_formed": "Oc1nc(-c2[c]cccc2)c[nH]1 + hydrogen atom, [H]", "bond_dissociation_enthalpy_kj_per_mol": 477.4}
{"bond": "C-H", "radicals_formed": "Oc1nc(-c2cc[c]cc2)c[nH]1 + hydrogen atom, [H]", "bond_dissociation_enthalpy_kj_per_mol": 472.3}
{"bond": "C-H", "radicals_formed": "Oc1nc(-c2c[c]ccc2)c[nH]1 + hydrogen atom, [H]", "bond_dissociation_enthalpy_kj_per_mol": 470.3}
{"bond": "N-H", "radicals_formed": "OC1=NC(c2ccccc2)=C[N]1 + hydrogen atom, [H]", "bond_dissociation_enthalpy_kj_per_mol": 347.7}
{"bond": "O-H", "radicals_formed": "[O]c1nc(-c2ccccc2)c[nH]1 + hydrogen atom, [H]", "bond_dissociation_enthalpy_kj_per_mol": 320.1}

CCC1CC(c2ccccc2)CCC1=O:

{"bond": "C-H", "radicals_formed": "CCC1CC(c2cc[c]cc2)CCC1=O + hydrogen atom, [H]", "bond_dissociation_enthalpy_kj_per_mol": 472.6}
{"bond": "C-H", "radicals_formed": "CCC1CC(c2c[c]ccc2)CCC1=O + hydrogen atom, [H]", "bond_dissociation_enthalpy_kj_per_mol": 470.7}
{"bond": "C-H", "radicals_formed": "CCC1CC(c2[c]cccc2)CCC1=O + hydrogen atom, [H]", "bond_dissociation_enthalpy_kj_per_mol": 468.3}
{"bond": "C-C", "radicals_formed": "CCC1C[CH]CCC1=O + phenyl radical, [c]1ccccc1", "bond_dissociation_enthalpy_kj_per_mol": 426.3}
{"bond": "C-H", "radicals_formed": "[CH2]CC1CC(c2ccccc2)CCC1=O + hydrogen atom, [H]", "bond_dissociation_enthalpy_kj_per_mol": 423.5}
{"bond": "C-H", "radicals_formed": "C[CH]C1CC(c2ccccc2)CCC1=O + hydrogen atom, [H]", "bond_dissociation_enthalpy_kj_per_mol": 413.8}
{"bond": "C-H", "radicals_formed": "CCC1[CH]C(c2ccccc2)CCC1=O + hydrogen atom, [H]", "bond_dissociation_enthalpy_kj_per_mol": 413.4}
{"bond": "C-H", "radicals_formed": "CCC1CC(c2ccccc2)[CH]CC1=O + hydrogen atom, [H]", "bond_dissociation_enthalpy_kj_per_mol": 412.8}
{"bond": "C-H", "radicals_formed": "CCC1CC(c2ccccc2)C[CH]C1=O + hydrogen atom, [H]", "bond_dissociation_enthalpy_kj_per_mol": 387.8}
{"bond": "C-C", "radicals_formed": "methyl radical, [CH3] + [CH2]C1CC(c2ccccc2)CCC1=O", "bond_dissociation_enthalpy_kj_per_mol": 375.3}
{"bond": "C-H", "radicals_formed": "CCC1C[C](c2ccccc2)CCC1=O + hydrogen atom, [H]", "bond_dissociation_enthalpy_kj_per_mol": 370.6}
{"bond": "C-H", "radicals_formed": "CC[C]1CC(c2ccccc2)CCC1=O + hydrogen atom, [H]", "bond_dissociation_enthalpy_kj_per_mol": 367.3}
{"bond": "C-C", "radicals_formed": "ethyl radical, [CH2]C + O=C1[CH]CC(c2ccccc2)CC1", "bond_dissociation_enthalpy_kj_per_mol": 336.3}